**Isomers (calculated, isolated molecules, 298.15 K)**

C2H6FOPS (±0.16 kcal/mol)

isomer: ΔH relative to the lowest isomer listed (kcal/mol)
C[S@@](=O)C[P@H]F: 0.0
C[S@@](=O)C[P@@H]F: 0.6

C5H6ClF2NO (±0.2 kcal/mol)

O=C(CCCl)/N=C/C(F)F: 0.0
O=C(CCCl)/N=C\C(F)F: 1.7

C5H3N3O2 (±0.5 kcal/mol)

N#Cc1cc(=O)[nH]c(=O)[nH]1: 0.0
N#Cc1ncc(C(=O)O)[nH]1: 8.8
N#Cc1coc(C(N)=O)n1: 21.0
N#Cc1cc(C(N)=O)on1: 46.3
C#Cc1[nH]nnc1C(=O)O: 65.7
C#Cc1cnnn1C(=O)O: 69.0
C#Cc1c[nH]c([N+](=O)[O-])n1: 121.3
C#Cc1[nH]ncc1[N+](=O)[O-]: 132.2
C#Cc1cn[nH]c1[N+](=O)[O-]: 133.4
C#Cn1cnc([N+](=O)[O-])c1: 134.1